# Enthalpies of isomers, calculated (isolated molecules, 298.15 K)

## C11H15NO (±0.6 kcal/mol)

isomer: relative enthalpy (kcal/mol)
OCC[C@H]1CCCc2cnccc21: 0.0
c1[nH]cc2c1OC[C@H]1CCCC[C@H]21: 6.8

## C13H14F3NO (±0.8 kcal/mol)

O=C1C[C@H](C(F)(F)F)CCN1Cc1ccccc1: 0.0
C=CCCNC(=O)Cc1ccc(C(F)(F)F)cc1: 15.6
C=CCCC(=O)NCc1ccc(C(F)(F)F)cc1: 17.1
C=Cc1cccc2c1NCCC[C@H]2OC(F)(F)F: 26.7
CN(C)CC(=O)/C=C/c1ccc(C(F)(F)F)cc1: 37.7
C=C[C@H](O/C=C/CN)c1ccc(C(F)(F)F)cc1: 53.6

## C8H14ClNO (±0.2 kcal/mol)

CC(=O)N[C@H]1CCC[C@@H](Cl)C1: 0.0
CC(=O)N[C@H]1CCC[C@H](Cl)C1: 0.8

## C12H13NO (±0.2 kcal/mol)

C=CC/C=C/C(=O)Cc1ccncc1: 0.0
C=CC/C=C\C(=O)Cc1ccncc1: 2.6

## C6H7FO (±0.18 kcal/mol)

O=C/C(=C/F)C1CC1: 0.0
O=C/C(=C\F)C1CC1: 2.4

## C4H10N2O2S (±0.19 kcal/mol)

CS(=O)(=O)C/C=N/CN: 0.0
CS(=O)(=O)C/C=N\CN: 4.1